Bond dissociation enthalpy by substituent (calculated, gas phase, 298.15 K, ±2 kJ/mol):

substituent: molecule; product; bond dissociation enthalpy (kJ/mol)
4-aminophenyl: CN(C)C(c1ccccc1)c1ccc(N)cc1; CN(C)C(c1c[c]ccc1)c1ccc(N)cc1 + [H]; 469.7
methyl: CC(c1ccccc1)N(C)C; CC(c1c[c]ccc1)N(C)C + [H]; 469.9
H: CN(C)Cc1ccccc1; CN(C)Cc1c[c]ccc1 + [H]; 470.2
methoxy: COC(c1ccccc1)N(C)C; COC(c1c[c]ccc1)N(C)C + [H]; 470.7
formyl: CN(C)C(C=O)c1ccccc1; CN(C)C(C=O)c1c[c]ccc1 + [H]; 471.0
hydroxy: CN(C)C(O)c1ccccc1; CN(C)C(O)c1c[c]ccc1 + [H]; 471.1